Calculated geometry and vibrations (isolated molecules, Å, at the energy minimum)

**C[C@H](O)[C@@H](O)CP(C)C, C6H15O2P**

24
C[C@H](O)[C@@H](O)CP(C)C C6H15O2P
C 0.6919 -0.4483 0.8112
C -1.0031 -2.2506 1.3551
H 0.9270 -2.5266 0.4471
C -0.1001 1.6340 -2.7525
C -0.8614 2.4879 -0.1915
H -1.5114 -2.2354 0.3931
H -0.9234 -0.2770 -0.6245
H 0.6407 -0.7588 -1.3041
H 2.3183 0.5879 0.4958
H 0.2181 0.1875 1.5704
O 1.0690 -2.1384 2.4701
H -1.1105 1.2259 -2.8081
H -0.7280 2.4371 0.8884
H 0.5598 1.0385 -3.3817
H 1.9475 -1.7493 2.4250
H -0.8684 3.5395 -0.4757
O 2.1059 -0.2774 0.8599
P 0.5313 1.6397 -1.0323
C 0.4593 -1.8963 1.2139
C 0.1548 -0.1082 -0.5719
H -1.8221 2.0416 -0.4534
H -0.1079 2.6519 -3.1397
H -1.0886 -3.2507 1.7739
H -1.4988 -1.5544 2.0315

Vibrational wavenumbers, cm⁻¹: 45, 66, 100, 114, 189, 196, 216, 223, 238, 277, 287, 337, 374, 392, 428, 466, 519, 550, 686, 735, 751, 803, 828, 864, 903, 924, 950, 968, 1010, 1086, 1095, 1125, 1165, 1202, 1233, 1277, 1298, 1319, 1333, 1361, 1376, 1398, 1427, 1450, 1456, 1467, 1470, 1477, 1482, 1499, 1508, 2983, 2998, 3024, 3026, 3028, 3047, 3085, 3115, 3115, 3127, 3128, 3131, 3139, 3779, 3806
Zero-point energy: 130.8 kcal/mol
Entropy at 298.15 K (vibrations below 60 cm^-1 counted as 60): 453.1 J/(mol K)
Rotational constants (GHz): 2.505, 0.658, 0.618

**Cc1cc(OC(F)(F)F)sn1, C5H4F3NOS**

15
Cc1cc(OC(F)(F)F)sn1 C5H4F3NOS
F -1.0920 0.2753 -3.9164
F 0.6649 0.6837 -2.7440
C -0.5114 0.0658 -2.7553
C 0.0784 0.0710 1.4968
C -0.9558 0.4417 -0.4920
H 2.1028 0.0054 2.1775
H 1.1998 -1.4837 2.4360
N -1.0092 0.6556 1.9567
H 0.9899 -0.5337 -0.4395
S -2.0058 1.0626 0.7064
H 0.8778 -0.0743 3.4569
F -0.2834 -1.2361 -2.6167
C 0.1645 -0.0797 0.0821
C 1.1282 -0.3965 2.4509
O -1.3485 0.5427 -1.7994

Vibrational wavenumbers, cm⁻¹: 23, 69, 89, 122, 196, 261, 303, 322, 390, 440, 538, 543, 579, 624, 632, 668, 682, 821, 822, 827, 906, 983, 1019, 1061, 1187, 1228, 1230, 1257, 1316, 1403, 1442, 1463, 1492, 1503, 1594, 3049, 3116, 3157, 3250
Zero-point energy: 58.0 kcal/mol
Entropy at 298.15 K (vibrations below 60 cm^-1 counted as 60): 419.5 J/(mol K)
Rotational constants (GHz): 1.980, 0.597, 0.500

**OB(O)[C@H]1CCC[C@]2(F)CCCCC[C@@H]2NC1, C12H23BFNO2**

40
OB(O)[C@H]1CCC[C@]2(F)CCCCC[C@@H]2NC1 C12H23BFNO2
H 0.1502 -3.1403 0.9539
H 1.1109 0.4710 3.0348
C 0.0822 -0.1838 1.2781
H 0.8035 1.4127 -2.7628
N 0.9673 0.4484 -0.9500
O -2.8499 2.1330 -3.5637
H 1.3467 -2.2049 -1.2547
H 1.5874 -3.8958 0.2950
C 1.2603 -0.2753 2.2536
H -2.1391 0.1115 -1.0297
H -3.3731 1.5910 -2.9729
H 1.8717 0.1806 -1.3098
C 1.4058 -1.8300 -0.2302
C -0.5137 1.2158 1.3133
H -1.1988 3.4038 -4.6815
H 2.1680 0.0186 1.7193
H 0.2144 1.8901 0.8635
H 3.0174 -2.5653 1.8147
C 0.1441 0.8880 -2.0718
H 2.1341 -1.4925 3.7701
C 1.2115 -2.9814 0.7571
C 1.4416 -1.6316 2.9373
H -2.1790 2.4436 0.9011
B -1.5935 2.3812 -3.0860
C -1.0179 1.8293 -1.7163
H -3.0672 1.5832 -1.0401
H -0.5821 2.6908 -1.1972
H -0.6029 1.4934 2.3654
H 1.9591 -3.6837 2.6471
H -0.2727 0.0228 -2.6139
H -2.6098 0.7820 1.2284
C -1.8951 1.4086 0.6930
O -0.7690 3.1369 -3.8661
C 1.9692 -2.7616 2.0622
F -0.9299 -1.0606 1.7346
C 0.4307 -0.6540 -0.1508
C -2.0753 1.1796 -0.8106
H -0.5173 -0.9892 -0.5804
H 2.4233 -1.4416 -0.1074
H 0.4868 -1.9244 3.3735

Vibrational wavenumbers, cm⁻¹: 27, 40, 77, 110, 150, 160, 167, 216, 231, 236, 250, 297, 310, 339, 351, 365, 370, 396, 416, 452, 462, 500, 508, 521, 539, 556, 588, 616, 660, 702, 738, 749, 800, 831, 856, 857, 878, 881, 917, 932, 947, 975, 990, 1014, 1019, 1035, 1038, 1060, 1072, 1093, 1103, 1122, 1130, 1144, 1168, 1174, 1186, 1201, 1210, 1221, 1240, 1252, 1286, 1295, 1309, 1321, 1335, 1356, 1361, 1370, 1374, 1379, 1386, 1392, 1398, 1401, 1407, 1412, 1414, 1421, 1434, 1472, 1487, 1490, 1491, 1493, 1495, 1502, 1508, 1513, 1515, 2919, 2999, 3001, 3011, 3014, 3025, 3031, 3033, 3039, 3042, 3047, 3056, 3062, 3066, 3078, 3080, 3087, 3089, 3096, 3108, 3548, 3853, 3880
Zero-point energy: 223.9 kcal/mol
Entropy at 298.15 K (vibrations below 60 cm^-1 counted as 60): 526.0 J/(mol K)
Rotational constants (GHz): 1.027, 0.248, 0.226

**C=C[C@H](C)N/C=C\[C@H]1CO1, C8H13NO**

23
C=C[C@H](C)N/C=C\[C@H]1CO1 C8H13NO
N 0.0354 -0.0383 -0.1819
H -2.4165 -0.8720 1.9843
C 2.1488 0.3666 -1.2771
C 1.7378 2.5308 1.4800
C 1.2398 1.9905 0.3696
O -1.3103 -2.4539 -0.8699
H 2.2564 1.9239 2.2111
C -2.5083 -1.7817 -1.2785
H -0.6247 0.6421 1.6660
H 1.6490 0.8876 -2.0935
C -0.8104 -0.1091 0.9089
C 1.3616 0.5395 0.0132
H 1.8970 0.0300 0.8253
H 1.6444 3.5870 1.6861
H -2.7766 -2.8620 0.5926
H 3.1522 0.7714 -1.1652
H 0.0305 -0.8866 -0.7318
C -2.2467 -2.0294 0.1442
H -2.3538 -0.7807 -1.6617
H -3.2141 -2.4027 -1.8143
H 0.7097 2.6044 -0.3512
C -1.8297 -0.9684 1.0828
H 2.2286 -0.6889 -1.5389

Vibrational wavenumbers, cm⁻¹: 41, 64, 81, 102, 154, 204, 245, 301, 308, 342, 371, 439, 535, 551, 689, 708, 723, 765, 789, 844, 870, 944, 946, 973, 983, 1007, 1024, 1046, 1089, 1108, 1145, 1175, 1182, 1185, 1219, 1282, 1304, 1310, 1349, 1350, 1401, 1411, 1449, 1463, 1494, 1505, 1516, 1525, 1694, 1714, 2974, 3038, 3112, 3114, 3134, 3138, 3140, 3152, 3177, 3205, 3210, 3236, 3545
Zero-point energy: 124.5 kcal/mol
Entropy at 298.15 K (vibrations below 60 cm^-1 counted as 60): 432.4 J/(mol K)
Rotational constants (GHz): 2.685, 0.689, 0.586

**C#Cc1ccnc(C(N)=O)c1, C8H6N2O**

17
C#Cc1ccnc(C(N)=O)c1 C8H6N2O
N -0.7959 -1.3847 -0.0042
C 0.0336 -0.1962 1.9056
H 0.7527 1.4345 -0.9791
C -0.6251 -1.2640 1.3136
N -1.1685 -1.6432 -2.6397
H -1.4782 -2.2899 -1.9372
O -0.0423 0.2902 -3.0343
C -0.4837 -0.5447 -2.2654
H -1.3161 -1.8115 -3.6161
C -0.2970 -0.4145 -0.7766
C 0.3782 0.6951 -0.2882
C 1.8164 2.8771 2.1306
C 1.2372 1.9325 1.6539
H 0.1461 -0.1459 2.9782
H 2.3260 3.7111 2.5455
C 0.5505 0.8127 1.0902
H -1.0338 -2.0586 1.9232

Vibrational wavenumbers, cm⁻¹: 60, 117, 127, 169, 227, 290, 358, 365, 426, 449, 492, 551, 570, 619, 648, 656, 664, 731, 740, 799, 870, 896, 947, 992, 1012, 1099, 1119, 1140, 1246, 1260, 1307, 1374, 1455, 1507, 1588, 1600, 1648, 1767, 2172, 3185, 3217, 3229, 3461, 3599, 3747
Zero-point energy: 77.9 kcal/mol
Entropy at 298.15 K (vibrations below 60 cm^-1 counted as 60): 402.9 J/(mol K)
Rotational constants (GHz): 2.329, 0.739, 0.561

**CNc1cc(P(C)C)cc(SC)c1CSc1ncccn1, C15H20N3PS2**

41
CNc1cc(P(C)C)cc(SC)c1CSc1ncccn1 C15H20N3PS2
H 0.5990 -1.4474 1.8119
H 2.0534 -3.8761 2.3865
H 1.2040 -6.4386 -0.9420
C -1.0400 -0.1431 0.3043
H -2.7731 -1.2737 0.8282
H -1.3243 -1.7853 1.6836
N 0.4829 -3.3573 1.1626
C 1.4904 -4.1667 1.5084
H 2.3317 -0.8513 3.1637
H -1.6200 -1.1664 -2.9884
H -1.5488 2.4636 -1.8198
C -1.6041 0.6457 -0.6999
C 1.8076 -5.3075 0.7969
H -3.1569 -0.7133 -3.7583
C 0.5672 4.8387 0.7014
C -0.2794 4.7029 -1.9541
H -0.5004 4.8432 0.9222
C 2.0204 -0.0911 2.4511
C -1.0517 1.8781 -1.0597
H -0.3035 4.1945 -2.9169
S -1.5805 -2.7773 -0.4773
S -3.0723 0.1071 -1.5470
N 0.0145 -4.7899 -0.6882
C -2.3393 -0.3639 -3.1314
P 0.9386 3.9035 -0.8409
H -1.8650 0.4943 -3.6005
C 1.0212 -5.5715 -0.3203
C -1.7008 -1.4233 0.7318
C 0.1015 2.3315 -0.4316
H 1.1004 4.3876 1.5366
C 0.1441 0.3086 0.9360
H 2.6216 -5.9524 1.0874
H 2.7819 -0.0130 1.6668
C -0.2135 -3.7140 0.0811
N 0.7148 -0.4502 1.9459
C 0.6970 1.5307 0.5468
H -1.2838 4.7233 -1.5296
H 0.9202 5.8638 0.5891
H 1.9795 0.8611 2.9798
H 0.0515 5.7266 -2.1273
H 1.6137 1.8687 1.0111

Vibrational wavenumbers, cm⁻¹: 16, 22, 33, 56, 66, 80, 85, 112, 124, 135, 138, 160, 169, 186, 200, 202, 219, 238, 263, 267, 282, 295, 317, 328, 362, 378, 400, 416, 446, 457, 481, 521, 562, 578, 619, 640, 680, 691, 724, 728, 736, 755, 767, 782, 790, 806, 826, 840, 860, 878, 885, 890, 922, 944, 968, 980, 996, 999, 1001, 1005, 1088, 1106, 1110, 1118, 1152, 1168, 1182, 1202, 1225, 1236, 1253, 1272, 1288, 1311, 1323, 1328, 1334, 1352, 1421, 1428, 1462, 1464, 1466, 1468, 1471, 1472, 1477, 1480, 1483, 1489, 1498, 1526, 1566, 1593, 1619, 1624, 1634, 2989, 3027, 3029, 3045, 3074, 3094, 3117, 3117, 3126, 3127, 3128, 3144, 3146, 3154, 3173, 3178, 3183, 3198, 3228, 3477
Zero-point energy: 205.5 kcal/mol
Entropy at 298.15 K (vibrations below 60 cm^-1 counted as 60): 662.8 J/(mol K)
Rotational constants (GHz): 0.391, 0.145, 0.116